Proton affinities, computed (gas phase, 298.15 K, ±0.5 kcal/mol)

NC(CBr)c1ccc([N+](=O)[O-])cc1

ion formed	atom	proton affinity (kcal/mol)
[NH3+]C(CBr)c1ccc([N+](=O)[O-])cc1	N	210.8

CC(=O)OC(=S)CCC#N

ion formed	atom	proton affinity (kcal/mol)
CC(=O)OC(=[SH+])CCC#N	S	200.1
CC(=[OH+])OC(=S)CCC#N	O	197.5
CC(=O)OC(=S)CCC#[NH+]	N	192.8